Electron affinities of radicals, calculated (isolated molecules, 298.15 K, machine-learned potential, ±0.5 kcal/mol):

{"radical": "[NH]C1CCC(Cl)C1", "anion": "[NH-]C1CCC(Cl)C1", "electron_affinity_kcal_per_mol": 27.0}
{"radical": "[NH]C1CCC(c2ccccc2)C1", "anion": "[NH-]C1CCC(c2ccccc2)C1", "electron_affinity_kcal_per_mol": 26.5}
{"radical": "[NH]CC1CCC(Br)C1", "anion": "[NH-]CC1CCC(Br)C1", "electron_affinity_kcal_per_mol": 25.7}
{"radical": "[NH]CC1CCC(C(F)F)C1", "anion": "[NH-]CC1CCC(C(F)F)C1", "electron_affinity_kcal_per_mol": 24.5}
{"radical": "[NH]CC1CCC(C2CC2)C1", "anion": "[NH-]CC1CCC(C2CC2)C1", "electron_affinity_kcal_per_mol": 21.7}
{"radical": "[NH]CC1CCC(CN)C1", "anion": "[NH-]CC1CCC(CN)C1", "electron_affinity_kcal_per_mol": 19.5}